Reaction enthalpies from bond strengths (computed, isolated molecules, 298.15 K, bond dissociation enthalpies in kcal/mol, machine-learned potential, ±0.6 kcal/mol):

CC(=O)NC(=O)C=O + CCl -> CC(=O)NC(C)=O + O=CCl; broken C-C in CC(=O)NC(=O)C=O 76.9, C-Cl in CCl 83.6; formed C-C in CC(=O)NC(C)=O 88.1, C-Cl in O=CCl 82.9; ΔH 160.5 - 171.0 = -10.5 kcal/mol

CCc1cc(OC(C)=O)nc(C(=O)OC)n1 + N -> CC(=O)ON + CCc1ccnc(C(=O)OC)n1; broken O-C in CCc1cc(OC(C)=O)nc(C(=O)OC)n1 98.3, N-H in N 107.2; formed O-N in CC(=O)ON 57.0, C-H in CCc1ccnc(C(=O)OC)n1 106.8; ΔH 205.5 - 163.8 = 41.7 kcal/mol

C#CC1CN1C=O + O -> C#CO + O=CN1CC1; broken C-C in C#CC1CN1C=O 129.6, O-H in O 118.6; formed C-O in C#CO 122.4, C-H in O=CN1CC1 105.5; ΔH 248.2 - 227.9 = 20.3 kcal/mol

CC(C)c1cc2cccc(N)c2[nH]1 + OO -> CC(O)c1cc2cccc(N)c2[nH]1 + CO; broken C-C in CC(C)c1cc2cccc(N)c2[nH]1 73.9, O-O in OO 50.1; formed C-O in CC(O)c1cc2cccc(N)c2[nH]1 81.2, C-O in CO 91.8; ΔH 124.0 - 173.0 = -49.0 kcal/mol